Computed conformers (isolated molecules, atoms numbered as in the SMILES, hydrogens last, ±0.4 kJ/mol)

**CS(=O)(=O)c1cc2[nH]nnc2nc1/C=C\c1nc[nH]n1**

conformer  shape                                                         energy above the lowest (kJ/mol)
1          C1-S2-C5-C6 110°; N12-C13-C14-C15 -65°; C14-C15-C16-N17 -22°  0.0
2          C1-S2-C5-C6 109°; N12-C13-C14-C15 -66°; C14-C15-C16-N17 158°  4.1
3          C1-S2-C5-C6 119°; N12-C13-C14-C15 105°; C14-C15-C16-N17 -10°  10.7

**CS(=O)(=O)c1cc2c([C@@H](N)Oc3ccccc3)c[nH]c2cn1**

conformer  shape                                                                                               energy above the lowest (kJ/mol)
1          C1-S2-C5-C6 130°; C7-C8-C9-N10 57°; C8-C9-N10-H28 58°; C8-C9-O11-C12 83°; C9-O11-C12-C13 171°       0.0
2          C1-S2-C5-C6 130°; C7-C8-C9-N10 -162°; C8-C9-N10-H28 -178°; C8-C9-O11-C12 165°; C9-O11-C12-C13 175°  0.7
3          C1-S2-C5-C6 -129°; C7-C8-C9-N10 47°; C8-C9-N10-H28 59°; C8-C9-O11-C12 170°; C9-O11-C12-C13 168°     0.8
4          C1-S2-C5-C6 131°; C7-C8-C9-N10 -67°; C8-C9-N10-H28 173°; C8-C9-O11-C12 64°; C9-O11-C12-C13 65°      7.9

**CS(=O)(=O)c1cc2c(/C=N/[C@@H]3CCNC3)cncc2[nH]1**

conformer  shape                                                      energy above the lowest (kJ/mol)
1          C1-S2-C5-C6 80°; C7-C8-C9-N10 -1°; C9-N10-C11-C12 -131°    0.0
2          C1-S2-C5-C6 79°; C7-C8-C9-N10 -1°; C9-N10-C11-C12 -124°    0.4
3          C1-S2-C5-C6 82°; C7-C8-C9-N10 1°; C9-N10-C11-C12 -122°     0.5
4          C1-S2-C5-C6 -82°; C7-C8-C9-N10 178°; C9-N10-C11-C12 -120°  8.1
5          C1-S2-C5-C6 85°; C7-C8-C9-N10 -179°; C9-N10-C11-C12 -121°  8.1